## Calculated proton affinities (isolated molecules, 298.15 K, ±1.8 kJ/mol)

### COC(C)O[N+](=O)[O-]

| ion formed | atom | proton affinity (kJ/mol) |
| --- | --- | --- |
| C[OH+]C(C)O[N+](=O)[O-] | O | 774.0 |

### O=C(O)N(F)Br

| ion formed | atom | proton affinity (kJ/mol) |
| --- | --- | --- |
| OC(=[OH+])N(F)Br | O | 765.3 |
| O=C([OH2+])N(F)Br | O | 646.0 |